Computed heats of reaction (isolated molecules, 298.15 K, machine-learned potential, ±0.04 eV)

reaction	type	reaction enthalpy (eV)
CS(=O)(=O)C(O)CC(CO)ON=Cc1nnn[nH]1 + chlorine, ClCl -> O=S(=O)(CCl)C(O)CC(CO)ON=Cc1nnn[nH]1 + hydrogen chloride, Cl	chlorination of a saturated carbon	-0.884